Calculated proton affinities (gas phase, 298.15 K, ±0.4 kcal/mol):

**CC1CCC(=O)N1**

ion formed	atom	proton affinity (kcal/mol)
CC1CCC(=[OH+])N1	O	214.8

**COC1CCCCC1F**

ion formed	atom	proton affinity (kcal/mol)
C[OH+]C1CCCCC1F	O	199.0

**CCc1ncon1**

ion formed	atom	proton affinity (kcal/mol)
CCc1noc[nH+]1	N	201.4
CCc1nco[nH+]1	N	197.8

**FC(F)n1ccnc1**

ion formed	atom	proton affinity (kcal/mol)
FC(F)n1cc[nH+]c1	N	220.2

**CC(=O)CS(C)=O**

ion formed	atom	proton affinity (kcal/mol)
CC(=O)CS(C)=[OH+]	O	213.1